Geometry and vibrations (computed, gas phase, Å, at the energy minimum)

COC[C@H](O)/C=C/C(=O)OC, C7H12O4

Frequencies (harmonic, cm-1): 33, 67, 80, 97, 106, 148, 155, 215, 228, 238, 248, 298, 349, 384, 428, 490, 540, 614, 726, 764, 877, 907, 949, 982, 1004, 1024, 1059, 1106, 1160, 1186, 1186, 1189, 1206, 1225, 1231, 1256, 1274, 1303, 1340, 1366, 1408, 1449, 1478, 1481, 1496, 1502, 1507, 1508, 1522, 1719, 1777, 2987, 2992, 3005, 3041, 3065, 3065, 3147, 3147, 3169, 3179, 3228, 3811
Zero-point energy: 500.8 kJ/mol
Entropy at 298.15 K (vibrations below 60 cm^-1 counted as 60): 470.1 J/(mol K)
Rotational constants (GHz): 3.420, 0.361, 0.346

23
COC[C@H](O)/C=C/C(=O)OC
C -1.375 2.158 0.715
H -3.172 4.641 -0.248
C -1.184 0.807 0.146
H 3.140 -2.414 -1.880
O -0.861 -1.702 -0.889
O -2.244 2.868 -0.025
C -0.060 -1.420 0.237
C -0.343 -0.043 0.732
H -1.550 4.754 0.491
H -0.276 -2.133 1.043
H -2.912 4.163 1.452
O 1.596 -2.878 -0.578
H 2.037 -1.357 0.756
H -0.511 -2.514 -1.268
H 1.659 -0.839 -0.908
C 1.408 -1.558 -0.119
H 2.968 -4.116 -1.395
C -2.480 4.194 0.456
H 3.641 -2.932 -0.254
C 2.909 -3.088 -1.051
O -0.836 2.593 1.703
H -1.738 0.540 -0.740
H 0.184 0.275 1.625

COC[C@H](O)/C=C\C(=O)OC, C7H12O4

Frequencies (harmonic, cm-1): 38, 43, 69, 103, 139, 152, 160, 182, 214, 282, 294, 366, 383, 412, 452, 482, 536, 607, 704, 760, 837, 887, 927, 953, 1013, 1040, 1065, 1095, 1122, 1142, 1186, 1186, 1212, 1219, 1235, 1261, 1292, 1319, 1345, 1376, 1416, 1455, 1478, 1483, 1495, 1496, 1503, 1508, 1515, 1694, 1765, 3016, 3044, 3060, 3066, 3080, 3111, 3145, 3148, 3172, 3182, 3210, 3785
Zero-point energy: 501.9 kJ/mol
Entropy at 298.15 K (vibrations below 60 cm^-1 counted as 60): 465.4 J/(mol K)
Rotational constants (GHz): 1.899, 0.585, 0.480

23
COC[C@H](O)/C=C\C(=O)OC
H -1.138 0.756 0.220
H 0.274 -2.870 2.692
H -1.487 -1.084 -2.457
C 1.406 0.677 1.294
C -0.452 1.465 -0.247
H 0.357 -0.050 -1.558
H -2.465 -0.175 -1.291
O -1.059 2.741 -0.370
H 2.285 0.922 1.871
C 0.766 1.628 0.603
H 1.448 -3.308 1.442
O -1.194 0.966 -2.491
O 1.687 -1.414 2.255
H 0.659 1.632 -2.075
C 1.314 -2.789 2.387
H 1.154 2.639 0.630
C 0.963 -0.727 1.355
C -2.038 -0.155 -2.296
H -1.614 2.692 -1.156
H -2.840 -0.077 -3.024
C -0.069 0.953 -1.634
O 0.074 -1.227 0.704
H 1.971 -3.197 3.146

O=C(O)c1ccccc1Cc1ccc(S)c2c1CCN2, C16H15NO2S

Frequencies (harmonic, cm-1): 22, 31, 50, 60, 106, 126, 148, 159, 175, 188, 202, 236, 244, 294, 309, 344, 387, 400, 420, 480, 494, 511, 530, 556, 569, 584, 597, 633, 642, 647, 708, 722, 738, 748, 783, 792, 811, 819, 856, 890, 902, 922, 931, 946, 959, 961, 980, 1008, 1023, 1058, 1070, 1085, 1087, 1151, 1158, 1181, 1189, 1206, 1210, 1220, 1225, 1236, 1251, 1280, 1314, 1320, 1329, 1331, 1350, 1364, 1384, 1427, 1469, 1476, 1485, 1487, 1519, 1528, 1529, 1625, 1640, 1645, 1650, 1789, 2675, 3010, 3034, 3039, 3111, 3120, 3124, 3175, 3177, 3191, 3196, 3205, 3224, 3556, 3778
Zero-point energy: 726.9 kJ/mol
Entropy at 298.15 K (vibrations below 60 cm^-1 counted as 60): 558.7 J/(mol K)
Rotational constants (GHz): 0.563, 0.197, 0.181

35
O=C(O)c1ccccc1Cc1ccc(S)c2c1CCN2
C -0.976 -0.176 -2.557
C 0.956 1.965 1.164
H 3.682 0.499 0.488
H 0.916 5.358 1.341
H 0.299 -4.809 0.270
O 1.790 -0.275 1.405
C -0.636 -1.524 -2.693
H 0.374 -2.374 1.586
C -0.858 -0.330 -0.134
C -1.280 2.781 1.452
C 0.481 -3.795 -0.079
H -1.173 -3.128 1.164
H -1.511 4.907 1.598
C 1.421 3.282 1.170
H -1.231 -3.295 -4.102
C -1.002 0.308 1.230
H -0.538 -0.333 1.976
N -0.072 -3.601 -1.431
H 2.478 3.465 1.054
C -0.814 4.090 1.475
H -2.064 0.380 1.476
H 1.559 -3.604 -0.069
S -0.411 -2.251 -4.288
H -2.341 2.589 1.548
C 1.948 0.866 1.045
H 0.488 -3.950 -2.195
O 3.111 1.276 0.496
C -0.238 -2.730 0.761
C -1.074 0.414 -1.304
C 0.543 4.345 1.331
C -0.418 1.696 1.301
C -0.404 -2.252 -1.532
C -0.525 -1.667 -0.269
H -1.159 0.410 -3.447
H -1.321 1.464 -1.232

C#C[C@H]1CC[C@@H]1CC(C)=O, C9H12O

Frequencies (harmonic, cm-1): 24, 55, 92, 112, 127, 145, 227, 295, 316, 405, 469, 501, 522, 572, 626, 643, 646, 779, 817, 837, 849, 937, 947, 964, 984, 1034, 1055, 1106, 1126, 1163, 1188, 1214, 1220, 1249, 1257, 1265, 1284, 1350, 1364, 1396, 1421, 1455, 1475, 1486, 1490, 1509, 1773, 2168, 3015, 3044, 3047, 3052, 3054, 3077, 3088, 3114, 3136, 3147, 3164, 3464
Zero-point energy: 486.5 kJ/mol
Entropy at 298.15 K (vibrations below 60 cm^-1 counted as 60): 432.9 J/(mol K)
Rotational constants (GHz): 2.412, 0.721, 0.614

22
C#C[C@H]1CC[C@@H]1CC(C)=O
H -0.122 1.116 -1.833
C 0.121 -0.372 -0.268
C 0.439 0.192 -1.678
H 0.898 -1.080 0.018
C -0.358 -1.001 -2.266
O -0.592 -1.253 2.258
H 0.077 1.458 3.545
H -1.272 -2.129 -0.519
H -1.973 -0.534 -0.863
C -1.062 -1.134 -0.898
C -0.520 -0.048 2.151
C 1.827 0.385 -2.056
C -0.127 0.612 0.846
H 0.306 -1.842 -2.455
H -1.113 0.294 4.175
C 2.990 0.518 -2.348
C -0.812 0.872 3.308
H 0.762 1.223 1.032
H 4.011 0.639 -2.611
H -0.920 1.315 0.570
H -1.599 1.577 3.039
H -0.963 -0.808 -3.148

O=CC(=O)C(=O)O, C3H2O4

Frequencies (harmonic, cm-1): 28, 120, 149, 220, 332, 476, 546, 608, 626, 745, 816, 994, 1139, 1233, 1360, 1414, 1767, 1776, 1827, 2998, 3751
Zero-point energy: 137.1 kJ/mol
Entropy at 298.15 K (vibrations below 60 cm^-1 counted as 60): 349.0 J/(mol K)
Rotational constants (GHz): 3.721, 2.427, 1.864

9
O=CC(=O)C(=O)O
C 0.400 0.349 -0.840
O -0.024 -0.071 -1.879
O 0.981 1.534 -0.651
H 0.988 1.989 -1.504
O -1.981 -0.103 0.678
C 0.356 -0.488 0.432
H -1.044 -1.509 1.811
O 1.345 -0.960 0.931
C -1.022 -0.742 1.023

Cc1nnc(Br)c(CCN)c1C(C)(C)CS, C11H18BrN3S

Frequencies (harmonic, cm-1): 44, 56, 71, 94, 103, 129, 160, 178, 192, 205, 219, 246, 264, 272, 287, 301, 331, 342, 349, 386, 395, 400, 416, 447, 485, 521, 538, 582, 619, 636, 685, 754, 773, 784, 806, 869, 886, 905, 920, 944, 962, 979, 1014, 1027, 1045, 1051, 1065, 1105, 1116, 1142, 1154, 1178, 1198, 1231, 1239, 1249, 1290, 1304, 1347, 1348, 1365, 1385, 1407, 1416, 1422, 1429, 1460, 1484, 1492, 1501, 1504, 1508, 1518, 1524, 1536, 1541, 1552, 1659, 2665, 3042, 3045, 3048, 3064, 3066, 3073, 3093, 3108, 3117, 3147, 3149, 3156, 3166, 3172, 3204, 3486, 3571
Zero-point energy: 740.0 kJ/mol
Entropy at 298.15 K (vibrations below 60 cm^-1 counted as 60): 557.8 J/(mol K)
Rotational constants (GHz): 0.594, 0.250, 0.222

34
Cc1nnc(Br)c(CCN)c1C(C)(C)CS
Br -1.568 -1.900 3.485
C 1.158 1.012 1.344
H -3.766 0.930 -0.007
H -0.961 -0.309 -1.975
S -0.432 1.995 -2.019
C -1.517 -1.513 0.365
C 2.339 0.427 -1.336
H 0.428 -2.371 -0.864
H -3.572 -1.348 -0.189
H -1.493 1.844 -1.213
H 3.107 0.203 -0.598
H 2.103 -2.017 -0.472
C 0.998 -0.221 -0.966
C 1.975 2.203 0.915
H 2.270 1.501 -1.467
N 0.235 0.094 3.263
N 0.986 1.013 2.668
H 2.661 -0.003 -2.285
H 0.415 0.023 -3.010
C -0.488 -0.687 2.498
H -1.578 -2.522 0.773
C -0.455 -0.726 1.091
H -2.424 1.106 0.877
C 1.269 -1.734 -1.115
H 1.976 2.894 1.753
C 0.546 0.051 0.487
H 1.555 -1.945 -2.146
C -0.020 0.228 -2.031
H -1.289 -1.595 -0.687
H 3.007 1.946 0.690
H -3.280 -0.991 1.507
C -2.892 -0.844 0.498
H 1.536 2.688 0.048
N -2.829 0.571 0.118